**Reaction thermochemistry (calculated, gas phase, 298.15 K, from a machine-learned potential, ±0.8 kcal/mol)**

| reaction | type | reaction enthalpy (kcal/mol) | Gibbs energy of reaction (kcal/mol) | log10 K |
| --- | --- | --- | --- | --- |
| CC(=O)Nc1nc(S(C)(=O)=O)cs1 + chlorine (ClCl) -> CS(=O)(=O)c1csc(NC(=O)CCl)n1 + hydrogen chloride (Cl) | chlorination of a saturated carbon | -25.5 | -24.3 | 17.8 |
| CC(=O)Nc1nc(S(C)(=O)=O)cs1 + water (O) -> acetic acid (CC(=O)O) + CS(=O)(=O)c1csc(N)n1 | hydrolysis of the C(=O)-N bond | 2.4 | 0.8 | -0.6 |
| CC(=O)Nc1nc(S(C)(=O)=O)cs1 + nitric acid (O[N+](=O)[O-]) -> CC(=O)Nc1nc(S(C)(=O)=O)c([N+](=O)[O-])s1 + water (O) | nitration of the aromatic ring with nitric acid | -16.9 | -15.1 | 11.1 |
| CC(=O)Nc1nc(S(C)(=O)=O)cs1 + chlorine (ClCl) -> CC(=O)Nc1nc(S(=O)(=O)CCl)cs1 + hydrogen chloride (Cl) | chlorination of a saturated carbon | -23.2 | -22.4 | 16.4 |
| CC(=O)Nc1nc(S(C)(=O)=O)cs1 + chlorine (ClCl) -> CC(=O)Nc1nc(S(C)(=O)=O)c(Cl)s1 + hydrogen chloride (Cl) | chlorination of the aromatic ring | -21.1 | -20.5 | 15.0 |
| CC(=O)Nc1nc(S(C)(=O)=O)cs1 + methane (C) -> ethane (CC) + CS(=O)(=O)c1csc(NC=O)n1 | exchange of groups with methane | 9.9 | 9.7 | -7.1 |